Conformers (computed, isolated molecules, atoms numbered as in the SMILES, hydrogens last, ±0.4 kJ/mol)

OCCCCO

conformer: shape | relative energy (kJ/mol)
1: H7-O1-C2-C3 -64°; O1-C2-C3-C4 75°; C2-C3-C4-C5 -72°; C3-C4-C5-O6 75°; C4-C5-O6-H16 178°; hydrogen bond O1-H···O6 1.85 Å | 0.0
2: H7-O1-C2-C3 65°; O1-C2-C3-C4 73°; C2-C3-C4-C5 -66°; C3-C4-C5-O6 76°; C4-C5-O6-H16 -67°; hydrogen bond O6-H···O1 1.86 Å | 0.7
3: H7-O1-C2-C3 -89°; O1-C2-C3-C4 -79°; C2-C3-C4-C5 49°; C3-C4-C5-O6 54°; C4-C5-O6-H16 -80°; hydrogen bond O6-H···O1 2.06 Å | 5.5
4: H7-O1-C2-C3 -179°; O1-C2-C3-C4 62°; C2-C3-C4-C5 180°; C3-C4-C5-O6 -63°; C4-C5-O6-H16 179° | 7.3
5: H7-O1-C2-C3 179°; O1-C2-C3-C4 63°; C2-C3-C4-C5 -179°; C3-C4-C5-O6 -177°; C4-C5-O6-H16 -59° | 9.3

16
OCCCCO conformer 1, 0.0 kJ/mol
O -0.29 -1.29 -1.61
C 0.13 -1.70 -0.32
C 0.98 -0.67 0.41
C 0.22 0.53 1.00
C -0.31 1.55 0.01
O -1.47 1.02 -0.64
H -0.86 -0.52 -1.48
H -0.73 -1.98 0.30
H 0.73 -2.60 -0.48
H 1.47 -1.18 1.24
H 1.76 -0.32 -0.26
H 0.90 1.06 1.66
H -0.61 0.18 1.61
H -0.58 2.46 0.54
H 0.46 1.79 -0.73
H -1.81 1.69 -1.24

16
OCCCCO conformer 2, 0.7 kJ/mol
O -1.53 -0.66 -1.03
C -0.68 -1.43 -0.17
C 0.73 -0.87 -0.06
C 0.89 0.41 0.75
C 0.23 1.66 0.19
O -1.17 1.69 0.37
H -1.19 -0.73 -1.92
H -1.17 -1.42 0.80
H -0.65 -2.46 -0.52
H 1.35 -1.65 0.39
H 1.13 -0.72 -1.07
H 1.96 0.62 0.84
H 0.52 0.25 1.77
H 0.61 2.53 0.72
H 0.50 1.78 -0.86
H -1.54 0.99 -0.19

16
OCCCCO conformer 3, 5.5 kJ/mol
O 1.72 -0.79 0.24
C 0.62 -0.76 1.16
C -0.72 -0.74 0.45
C -1.13 0.63 -0.11
C -0.05 1.32 -0.93
O 0.43 0.51 -1.99
H 1.92 -1.71 0.06
H 0.68 -1.61 1.84
H 0.76 0.15 1.75
H -0.69 -1.47 -0.36
H -1.49 -1.08 1.15
H -1.39 1.29 0.72
H -2.02 0.51 -0.72
H 0.78 1.63 -0.29
H -0.46 2.22 -1.39
H 1.06 -0.09 -1.58

16
OCCCCO conformer 4, 7.3 kJ/mol
O 2.09 -1.39 0.42
C 1.59 -0.24 1.08
C 0.60 0.44 0.16
C -0.60 -0.44 -0.16
C -1.59 0.24 -1.08
O -2.10 1.39 -0.41
H 2.71 -1.83 1.00
H 1.09 -0.52 2.01
H 2.40 0.45 1.32
H 0.26 1.36 0.63
H 1.12 0.71 -0.77
H -1.11 -0.71 0.76
H -0.26 -1.36 -0.63
H -1.09 0.53 -2.01
H -2.40 -0.45 -1.33
H -2.71 1.83 -0.99

CN[C@@H]1C[C@@H](/C=N/O)CN1[C@H](C)CC#N

1: C1-N2-C3-C4 -69°; C4-C5-C6-N7 118°; C6-N7-O8-H25 180°; C9-N10-C11-C12 -55°; N10-C11-C13-C14 -81° | 0.0
2: C1-N2-C3-C4 67°; C4-C5-C6-N7 -124°; C6-N7-O8-H25 -180°; C9-N10-C11-C12 52°; N10-C11-C13-C14 -172° | 0.9
3: C1-N2-C3-C4 49°; C4-C5-C6-N7 -3°; C6-N7-O8-H25 179°; C9-N10-C11-C12 41°; N10-C11-C13-C14 69° | 2.0
4: C1-N2-C3-C4 -87°; C4-C5-C6-N7 -1°; C6-N7-O8-H25 179°; C9-N10-C11-C12 -50°; N10-C11-C13-C14 -174° | 2.6
5: C1-N2-C3-C4 -88°; C4-C5-C6-N7 117°; C6-N7-O8-H25 -179°; C9-N10-C11-C12 -164°; N10-C11-C13-C14 -170° | 3.2

CN[C@@H]1C[C@@H](/C=N\O)CN1[C@@H](C)CC#N

1: C1-N2-C3-C4 -69°; C4-C5-C6-N7 -158°; C6-N7-O8-H25 178°; C9-N10-C11-C12 -78°; N10-C11-C13-C14 51° | 0.0
2: C1-N2-C3-C4 -68°; C4-C5-C6-N7 -129°; C6-N7-O8-H25 180°; C9-N10-C11-C12 74°; N10-C11-C13-C14 173° | 3.4
3: C1-N2-C3-C4 67°; C4-C5-C6-N7 -161°; C6-N7-O8-H25 178°; C9-N10-C11-C12 -66°; N10-C11-C13-C14 169° | 3.7
4: C1-N2-C3-C4 52°; C4-C5-C6-N7 -79°; C6-N7-O8-H25 -178°; C9-N10-C11-C12 77°; N10-C11-C13-C14 173° | 3.8

CN[C@@H]1C[C@@H](/C=N\O)CN1[C@H](C)CC#N

1: C1-N2-C3-C4 -64°; C4-C5-C6-N7 -85°; C6-N7-O8-H25 -178°; C9-N10-C11-C12 -47°; N10-C11-C13-C14 63° | 0.0
2: C1-N2-C3-C4 -69°; C4-C5-C6-N7 -123°; C6-N7-O8-H25 179°; C9-N10-C11-C12 -55°; N10-C11-C13-C14 -81° | 1.1
3: C1-N2-C3-C4 54°; C4-C5-C6-N7 -110°; C6-N7-O8-H25 -179°; C9-N10-C11-C12 -49°; N10-C11-C13-C14 -173° | 1.5
4: C1-N2-C3-C4 -66°; C4-C5-C6-N7 -166°; C6-N7-O8-H25 177°; C9-N10-C11-C12 43°; N10-C11-C13-C14 -59° | 1.8
5: C1-N2-C3-C4 -64°; C4-C5-C6-N7 57°; C6-N7-O8-H25 167°; C9-N10-C11-C12 -138°; N10-C11-C13-C14 -60° | 7.2

O[C@@]12CC[C@@H](S)[C@@H]1CCN2

1: H11-O1-C2-C3 -51°; C4-C5-S6-H17 -57° | 0.0
2: H11-O1-C2-C3 83°; C4-C5-S6-H17 64° | 3.5
3: H11-O1-C2-C3 -174°; C4-C5-S6-H17 69° | 3.5
4: H11-O1-C2-C3 -176°; C4-C5-S6-H17 -63° | 4.3
5: H11-O1-C2-C3 -54°; C4-C5-S6-H17 -64° | 8.0

O[C@@]12CC[C@H](S)[C@@H]1CCN2

1: H11-O1-C2-C3 -177°; C4-C5-S6-H17 69° | 0.0
2: H11-O1-C2-C3 -176°; C4-C5-S6-H17 173° | 0.1
3: H11-O1-C2-C3 -50°; C4-C5-S6-H17 -54° | 1.1
4: H11-O1-C2-C3 -49°; C4-C5-S6-H17 68° | 1.8
5: H11-O1-C2-C3 46°; C4-C5-S6-H17 174° | 1.8